**Enthalpies of isomers, calculated (gas phase, 298.15 K)**

**C7H10O3 (±0.5 kcal/mol)**

isomer                        ΔH relative to the lowest isomer listed (kcal/mol)
CC(O)(O)Cc1ccco1              0.0
CO[C@@](C)(O)c1ccco1          14.6
C=C(C)CC(=O)[C@@H](O)C=O      15.7
CO[C@@H](O)Cc1ccco1           15.8
C#CCC(O)(O)CC(C)=O            25.5
C#CC[C@@H](O)COC(C)=O         26.7
CC#CCC(=O)[C@@H](O)CO         35.1
C=CCC(=O)[C@@H](O)[C@@H]1CO1  40.3
CC#CC[C@@](O)(C=O)OC          44.4
CC#CCC(O)(O)[C@@H]1CO1        52.5
C#CCCC(O)(O)[C@@H]1CO1        55.9
C#C[C@@](O)(C[C@@H]1CO1)OC    71.6

**C16H19N (±0.3 kcal/mol)**

isomer                                  ΔH relative to the lowest isomer listed (kcal/mol)
C=C[C@@H](CC#N)C[C@H](C=C)c1ccc(C)cc1   0.0
C=C[C@@H](CC#N)C[C@@H](C=C)c1ccc(C)cc1  0.8

**C11H20N6O2S (±0.3 kcal/mol)**

isomer                                           ΔH relative to the lowest isomer listed (kcal/mol)
NN[C@@H](CC[C@H]1CCC[C@@H]1S(N)(=O)=O)c1cnncn1   0.0
NN[C@@H](CC[C@@H]1CCC[C@H]1S(N)(=O)=O)c1cnncn1   0.0
NN[C@@H](CC[C@H]1CCC[C@H]1S(N)(=O)=O)c1cnncn1    4.8
NN[C@@H](CC[C@@H]1CCC[C@@H]1S(N)(=O)=O)c1cnncn1  4.9

**C10H12FNO (±0.6 kcal/mol)**

isomer                      ΔH relative to the lowest isomer listed (kcal/mol)
Nc1ccc(/C=C/OCCF)cc1        0.0
COc1ccc(C/N=C/CF)cc1        8.1
C=C[C@@H](N/C=C/CF)c1ccco1  28.3

**C7H15OPS (±0.2 kcal/mol)**

isomer                    ΔH relative to the lowest isomer listed (kcal/mol)
CP(C)[C@@H]1SCCC[C@H]1O   0.0
CP(C)[C@@H]1SCCC[C@@H]1O  0.3

**C10H10O (±0.2 kcal/mol)**

isomer             ΔH relative to the lowest isomer listed (kcal/mol)
O=C/C=C/Cc1ccccc1  0.0
O=C/C=C\Cc1ccccc1  2.9

**C13H20 (±0.6 kcal/mol)**

isomer                 ΔH relative to the lowest isomer listed (kcal/mol)
CCCC(C)(C)Cc1ccccc1    0.0
CC(C)CC(C)(C)c1ccccc1  1.7

**C7H12N2O4 (±0.6 kcal/mol)**

isomer                         ΔH relative to the lowest isomer listed (kcal/mol)
CC(=O)C[C@@H](N)C(=O)NCC(=O)O  0.0
CC(=O)N[C@@H]1CN(C(=O)O)CCO1   4.0
CC(=O)O[C@@H]1CN(C(N)=O)CCO1   7.3
COC(=O)N1CCO[C@@H](C(N)=O)C1   12.5
CO/C(CC(=O)O)=N/CNC(C)=O       14.0
COC(=O)C/N=C(\CC(N)=O)OC       22.7